Reaction enthalpies from bond strengths (computed, gas phase, 298.15 K, bond dissociation enthalpies in kJ/mol, machine-learned potential, ±2 kJ/mol)

COCN(C)C=CC(N)=O + hydrogen fluoride (F) → fluoromethane (CF) + COCNC=CC(N)=O; broken C-N in COCN(C)C=CC(N)=O 314.3, F-H in hydrogen fluoride (F) 570.3; formed C-F in fluoromethane (CF) 461.5, N-H in COCNC=CC(N)=O 394.9; ΔH 884.6 - 856.4 = 28.2 kJ/mol